Computed electron affinities of radicals (gas phase, 298.15 K, ±0.4 kcal/mol):

radical: anion; electron affinity (kcal/mol)
COCC(=O)[CH]N: COCC(=O)[CH-]N; 27.9
COCC(=O)C[NH]: COCC(=O)C[NH-]; 29.5
N#C[CH]C1C=CC1: N#C[CH-]C1C=CC1; 35.0
CO[CH]C(=O)CN: CO[CH-]C(=O)CN; 37.8
[CH2]C(=O)C=CN: [CH2-]C(=O)C=CN; 40.1
[NH]n1ccc(=O)cc1: [NH-]n1ccc(=O)cc1; 41.5
[O]CCC1C2CCCC12: [O-]CCC1C2CCCC12; 42.8
[O]c1cocn1: [O-]c1cocn1; 48.0
CC(=O)C=C[NH]: CC(=O)C=C[NH-]; 54.5
O=C([CH]CF)NCBr: O=C([CH-]CF)NCBr; 57.1
[O]COCF: [O-]COCF; 61.7
O=C(O)c1cc([S])on1: O=C(O)c1cc([S-])on1; 78.3
[O]C(=O)c1cc(S)on1: O=C([O-])c1cc(S)on1; 92.8